**Bonds broken and formed, calculated (gas phase, 298.15 K, bond dissociation enthalpies in kcal/mol, from a machine-learned potential, ±0.5 kcal/mol)**

CC(=O)n1nnnc1C + hydrogen ([H][H]) → methane (C) + Cc1nnnn1C=O: ΔH -4.1 kcal/mol
  broken: C-C in CC(=O)n1nnnc1C 95.0, H-H in hydrogen ([H][H]) 104.1
  formed: C-H in methane (C) 104.7, C-H in Cc1nnnn1C=O 98.5